# Electron affinities of radicals, computed (gas phase, 298.15 K, machine-learned potential, ±0.6 kcal/mol)

radical	anion	electron affinity (kcal/mol)
N[C]1CC(c2ccccc2)CCC1=O	N[C-]1CC(c2ccccc2)CCC1=O	26.5
[NH]C1CC(c2ccccc2)CCC1=O	[NH-]C1CC(c2ccccc2)CCC1=O	35.2
C=CCOC(=O)[C](O)c1ccccc1	C=CCOC(=O)[C-](O)c1ccccc1	38.3
NC1CC(c2ccccc2)C[CH]C1=O	NC1CC(c2ccccc2)C[CH-]C1=O	44.6
CN(CO)C(=O)[CH]c1cccs1	CN(CO)C(=O)[CH-]c1cccs1	49.8
CN(C[O])C(=O)Cc1cccs1	CN(C[O-])C(=O)Cc1cccs1	64.3
C=CCOC(=O)C([O])c1ccccc1	C=CCOC(=O)C([O-])c1ccccc1	65.3
[NH]C(=O)c1cscc1C(F)(F)F	[NH-]C(=O)c1cscc1C(F)(F)F	75.2